# Calculated proton affinities (gas phase, 298.15 K, ±0.02 eV)

## Nc1cccc(C(=O)OCS)c1

ion formed: atom | proton affinity (eV)
[NH3+]c1cccc(C(=O)OCS)c1: N | 8.995
Nc1cccc(C(=[OH+])OCS)c1: O | 8.860
Nc1cccc(C(=O)OC[SH2+])c1: S | 8.309
Nc1cccc(C(=O)[OH+]CS)c1: O | 8.042

## O=CCSCC(F)(F)F

[OH+]=CCSCC(F)(F)F: O | 8.209
O=CC[SH+]CC(F)(F)F: S | 8.111

## CC(=O)Oc1ccnc(S(C)(=O)=O)c1

CC(=O)Oc1cc[nH+]c(S(C)(=O)=O)c1: N | 9.507
CC(=O)Oc1ccnc(S(C)(=O)=[OH+])c1: O | 8.826
CC(=[OH+])Oc1ccnc(S(C)(=O)=O)c1: O | 8.186

## N#CCOC(=O)NCF

N#CCOC(=[OH+])NCF: O | 8.194
N#CC[OH+]C(=O)NCF: O | 7.085

## CS(=O)C#[N+][O-]

CS(=[OH+])C#[N+][O-]: O | 8.438

## CSC1(C(C)(C)C)NCSC2NCCC21

CSC1(C(C)(C)C)NCSC2[NH2+]CCC21: N | 9.885
CSC1(C(C)(C)C)[NH2+]CSC2NCCC21: N | 9.711
CSC1(C(C)(C)C)NC[SH+]C2NCCC21: S | 9.172

## CSc1nc(C#N)co1

CSc1[nH+]c(C#N)co1: N | 8.839
CSc1nc(C#[NH+])co1: N | 8.237
C[SH+]c1nc(C#N)co1: S | 7.606

## C=CCNC=Cc1ccc(N)cc1

C=CC[NH2+]C=Cc1ccc(N)cc1: N | 9.759
C=CCNC=Cc1ccc([NH3+])cc1: N | 9.477

## CC#CCOS(=O)(=O)c1ccccc1

CC#CCOS(=O)(=[OH+])c1ccccc1: O | 8.623
CC#CC[OH+]S(=O)(=O)c1ccccc1: O | 8.051